Tautomers (computed, gas phase, 298.15 K, machine-learned potential, ±1.4 kJ/mol)

| tautomer A | tautomer B | ΔH (A to B) (kJ/mol) | ΔG (A to B) (kJ/mol) | B at equilibrium (%) |
| --- | --- | --- | --- | --- |
| CC(OO)C(=O)O | CC(OO)=C(O)O | 94.9 | 89.7 | <1 |